Conformers (calculated, gas phase, atoms numbered as in the SMILES, hydrogens last, machine-learned potential, ±0.4 kJ/mol):

O=[N+]([O-])CC#CCCc1ccccc1:

conformer  shape                                                 energy above the lowest (kJ/mol)
1          O1-N2-C4-C5 111°; C6-C7-C8-C9 -60°; C7-C8-C9-C10 91°  0.00
2          O1-N2-C4-C5 -115°; C6-C7-C8-C9 61°; C7-C8-C9-C10 86°  0.07
3          O1-N2-C4-C5 -88°; C6-C7-C8-C9 61°; C7-C8-C9-C10 80°   4.41
4          O1-N2-C4-C5 90°; C6-C7-C8-C9 179°; C7-C8-C9-C10 89°   5.51

O=[N+]([O-])CC#CC[N+](=O)[O-]:

conformer  shape                                energy above the lowest (kJ/mol)
1          O1-N2-C4-C5 177°; C6-C7-N8-O9 -3°    0.00
2          O1-N2-C4-C5 -176°; C6-C7-N8-O9 176°  0.21
3          O1-N2-C4-C5 83°; C6-C7-N8-O9 87°     4.72

14
O=[N+]([O-])CC#CC[N+](=O)[O-] conformer 1, 0.00 kJ/mol
O 3.126 -2.398 0.981
N 2.333 -1.719 0.353
O 2.500 -1.259 -0.758
C 1.024 -1.458 1.066
C 0.135 -0.600 0.313
C -0.608 0.132 -0.285
C -1.475 1.000 -1.052
N -1.738 2.324 -0.370
O -1.270 2.522 0.733
O -2.428 3.097 -1.012
H 1.301 -1.020 2.021
H 0.601 -2.443 1.246
H -1.043 1.256 -2.016
H -2.459 0.569 -1.218

14
O=[N+]([O-])CC#CC[N+](=O)[O-] conformer 2, 0.21 kJ/mol
O 3.402 0.747 2.137
N 2.592 0.711 1.226
O 2.819 0.926 0.053
C 1.181 0.375 1.651
C 0.270 0.258 0.532
C -0.514 0.131 -0.371
C -1.429 0.022 -1.487
N -2.269 -1.234 -1.439
O -3.107 -1.318 -2.320
O -2.059 -2.050 -0.565
H 0.897 1.168 2.337
H 1.262 -0.554 2.209
H -2.143 0.840 -1.525
H -0.903 -0.023 -2.438

14
O=[N+]([O-])CC#CC[N+](=O)[O-] conformer 3, 4.72 kJ/mol
O 2.357 -2.142 1.390
N 2.550 -1.065 0.854
O 3.249 -0.163 1.277
C 1.840 -0.826 -0.454
C 0.481 -0.383 -0.193
C -0.642 -0.012 0.024
C -1.996 0.441 0.296
N -2.351 1.559 -0.650
O -2.805 1.235 -1.733
O -2.145 2.695 -0.265
H 1.857 -1.773 -0.986
H 2.410 -0.067 -0.980
H -2.723 -0.346 0.123
H -2.082 0.847 1.299

OCC#CCF:

conformer  shape             energy above the lowest (kJ/mol)
1          H7-O1-C2-C3 52°   0.00
2          H7-O1-C2-C3 179°  8.46

11
OCC#CCF conformer 1, 0.00 kJ/mol
O -0.954 -0.221 -2.465
C -0.082 0.642 -1.760
C 0.151 0.220 -0.377
C 0.296 -0.130 0.768
C 0.498 -0.567 2.142
F -0.444 -0.002 2.986
H -1.751 -0.328 -1.942
H 0.858 0.635 -2.308
H -0.457 1.668 -1.758
H 0.403 -1.649 2.217
H 1.483 -0.269 2.497

11
OCC#CCF conformer 2, 8.46 kJ/mol
O -2.354 0.880 -0.303
C -1.108 0.949 -0.980
C -0.122 0.182 -0.224
C 0.710 -0.446 0.379
C 1.690 -1.219 1.134
F 2.919 -1.208 0.496
H -2.984 1.403 -0.801
H -1.185 0.533 -1.987
H -0.765 1.983 -1.065
H 1.827 -0.799 2.128
H 1.371 -2.256 1.224

OCCC#CCC1CC1:

conformer  shape                                                    energy above the lowest (kJ/mol)
1          H10-O1-C2-C3 -58°; O1-C2-C3-C4 60°; C5-C6-C7-C8 -36°     0.00
2          H10-O1-C2-C3 -55°; O1-C2-C3-C4 58°; C5-C6-C7-C8 -153°    1.29
3          H10-O1-C2-C3 -53°; O1-C2-C3-C4 58°; C5-C6-C7-C8 153°     1.71
4          H10-O1-C2-C3 -55°; O1-C2-C3-C4 60°; C5-C6-C7-C8 -83°     2.67
5          H10-O1-C2-C3 -180°; O1-C2-C3-C4 -180°; C5-C6-C7-C8 -36°  6.40

OCCC#CCCc1ccccc1:

conformer  shape                                                                   energy above the lowest (kJ/mol)
1          H14-O1-C2-C3 62°; O1-C2-C3-C4 -61°; C5-C6-C7-C8 -61°; C6-C7-C8-C9 99°   0.00
2          H14-O1-C2-C3 64°; O1-C2-C3-C4 -62°; C5-C6-C7-C8 60°; C6-C7-C8-C9 -101°  0.86
3          H14-O1-C2-C3 58°; O1-C2-C3-C4 -62°; C5-C6-C7-C8 60°; C6-C7-C8-C9 77°    1.08
4          H14-O1-C2-C3 56°; O1-C2-C3-C4 -60°; C5-C6-C7-C8 178°; C6-C7-C8-C9 -90°  8.57

OCCC#CCc1ccccc1:

conformer  shape                                                  energy above the lowest (kJ/mol)
1          H13-O1-C2-C3 -57°; O1-C2-C3-C4 59°; C5-C6-C7-C8 89°    0.00
2          H13-O1-C2-C3 -53°; O1-C2-C3-C4 60°; C5-C6-C7-C8 87°    1.19
3          H13-O1-C2-C3 -54°; O1-C2-C3-C4 60°; C5-C6-C7-C8 91°    2.20
4          H13-O1-C2-C3 -54°; O1-C2-C3-C4 60°; C5-C6-C7-C8 95°    2.29
5          H13-O1-C2-C3 -70°; O1-C2-C3-C4 -178°; C5-C6-C7-C8 89°  7.59